**Calculated conformers of O=[N+]([O-])O[C@@H]1C[C@H](Cc2ccccc2)CO1 (isolated molecules, atoms numbered as in the SMILES, hydrogens last, ±0.1 kcal/mol)**

| conformer | shape | ΔE (kcal/mol) |
| --- | --- | --- |
| 1 | O1-N2-O4-C5 10°; N2-O4-C5-C6 -173°; C6-C7-C8-C9 58°; C7-C8-C9-C10 74° | 0.00 |
| 2 | O1-N2-O4-C5 12°; N2-O4-C5-C6 -172°; C6-C7-C8-C9 -178°; C7-C8-C9-C10 102° | 0.24 |
| 3 | O1-N2-O4-C5 -170°; N2-O4-C5-C6 -172°; C6-C7-C8-C9 62°; C7-C8-C9-C10 -106° | 0.31 |
| 4 | O1-N2-O4-C5 177°; N2-O4-C5-C6 -79°; C6-C7-C8-C9 56°; C7-C8-C9-C10 69° | 1.09 |
| 5 | O1-N2-O4-C5 -4°; N2-O4-C5-C6 -78°; C6-C7-C8-C9 -178°; C7-C8-C9-C10 109° | 1.93 |